One bond to hydrogen stretched or pressed, calculated positions (Å) and forces (eV/Å, ±0.009). Atoms in the order of the SMILES, hydrogens last

molecule	bond	relaxed length (Å)	length (Å)	force on H, away from its neighbour (eV/Å)	energy above the relaxed shape (eV)
O=C(O)C/C=C/C=C/C=C/Cl	C4–H14	1.089	1.306	-3.951	0.525

O=C(O)C/C=C/C=C/C=C/Cl

atom	x (Å)	y (Å)	z (Å)	Fx (eV/Å)	Fy (eV/Å)	Fz (eV/Å)
O1	-0.125	-3.199	2.320	0.036	0.023	-0.063
C2	-0.045	-3.555	1.175	-0.165	-0.037	-0.140
O3	-0.393	-4.793	0.769	-0.011	-0.040	0.051
C4	0.466	-2.728	0.023	-2.128	-0.336	-2.560
C5	0.639	-1.290	0.380	-0.168	-0.018	-0.217
C6	0.113	-0.285	-0.332	0.018	0.025	0.010
C7	0.286	1.111	0.006	0.011	0.009	0.005
C8	-0.255	2.121	-0.701	-0.006	-0.001	-0.002
C9	-0.085	3.514	-0.354	-0.031	0.006	-0.018
C10	-0.657	4.499	-1.055	0.014	-0.002	0.008
Cl11	-0.469	6.161	-0.646	0.003	-0.013	-0.002
H12	-0.689	-5.264	1.559	0.026	0.013	-0.020
H13	1.417	-3.178	-0.275	-0.094	-0.029	-0.171
H14	-0.345	-2.879	-0.990	2.461	0.437	3.060
H15	1.218	-1.072	1.270	0.014	-0.038	0.021
H16	-0.481	-0.509	-1.213	0.004	-0.010	0.021
H17	0.883	1.339	0.884	0.001	0.003	0.000
H18	-0.856	1.893	-1.576	0.006	0.004	0.007
H19	0.522	3.757	0.509	0.006	0.004	0.010
H20	-1.277	4.330	-1.922	0.003	0.000	-0.001